# Bond lengths and angles of CC(C)[C@@H]1CC[C@@H]1C(F)(F)/C=N/c1cnccc1OC(F)(F)F (calculated, gas phase, atoms numbered as in the SMILES, hydrogens last)

bond     length (Å)
C1-C2    1.524
C2-C3    1.525
C2-C4    1.520
C4-C5    1.545
C5-C6    1.543
C6-C7    1.550
C7-C8    1.501
C8-F9    1.370
C8-F10   1.369
C8-C11   1.510
C11=N12  1.267
N12-C13  1.407
C13:C14  1.398
C14:N15  1.329
N15:C16  1.336
C16:C17  1.388
C17:C18  1.384
C18-O19  1.392
O19-C20  1.355
C20-F21  1.329
C20-F22  1.316
C20-F23  1.332
C7-C4    1.562
C18:C13  1.392

angle      value (degrees)
C1-C2-C3   110.2
C1-C2-C4   111.1
C3-C2-C4   109.2
C2-C4-C5   120.0
C2-C4-C7   123.3
C5-C4-C7   88.8
C4-C5-C6   88.7
C5-C6-C7   89.3
C6-C7-C8   112.3
C6-C7-C4   87.9
C8-C7-C4   117.0
C7-C8-F9   111.8
C7-C8-F10  111.1
C7-C8-C11  115.7